Relaxed molecules, computed positions (Å). Atoms in no particular order

Positions:
H1 2.426 3.152 -1.410
Si2 1.954 0.830 -0.667
H3 -4.809 -1.718 1.274
H4 3.676 1.630 0.931
H5 3.038 0.057 1.424
H6 -3.794 0.008 2.801
H7 2.101 1.519 1.714
C8 0.402 -0.171 -0.511
H9 3.324 -1.069 -1.469
C10 -3.130 -0.663 2.277
H11 -1.735 -2.692 -0.813
H12 -3.241 -2.648 1.302
N13 -0.730 0.235 0.170
H14 -2.233 -0.938 2.810
C15 2.768 1.027 1.004
H16 2.646 -0.167 -2.826
C17 1.534 2.528 -1.330
H18 1.076 2.460 -2.317
C19 -3.735 -1.691 1.365
C20 -3.013 -0.514 0.778
H21 0.787 -2.044 -1.574
H22 -3.641 0.249 0.333
C23 -1.707 -0.723 0.129
H24 -0.834 1.112 0.646
C25 3.093 -0.069 -1.837
C26 0.113 -1.436 -0.992
H27 4.035 0.472 -1.944
C28 -1.204 -1.782 -0.593
H29 0.832 3.047 -0.674

SMILES: C[Si](C)(C)c1ccc(C2CC2)[nH]1

---

Positions:
H1 0.745 1.052 2.151
H2 -1.039 0.426 -1.004
H3 3.463 -1.549 -0.148
C4 -2.627 -1.160 0.582
H5 -0.208 2.595 0.040
C6 1.474 1.312 -0.208
H7 -2.353 -2.099 1.071
C8 -0.898 0.594 0.059
H9 -3.596 -0.878 1.001
H10 -3.027 -1.776 -3.072
O11 1.928 -0.347 1.447
C12 2.942 -0.750 -0.663
H13 2.295 -1.169 -1.436
C14 -2.782 -1.401 -0.849
C15 2.095 0.029 0.303
H16 -1.475 0.078 1.992
H17 3.651 -0.089 -1.162
C18 -1.610 -0.108 0.934
O19 0.252 1.818 1.830
H20 1.376 1.264 -1.294
C21 0.122 1.633 0.439
C22 -2.905 -1.596 -2.033
H23 2.177 2.119 0.018

SMILES: C#CC/C=C/[C@@H](O)CC(C)=O